Heats of reaction, calculated (gas phase, 298.15 K, ±3 kJ/mol):

reaction: reaction enthalpy (kJ/mol) | ΔG (kJ/mol)
- CC(Cl)OC(=O)CC(=O)OO + Cl ⇌ CCOC(=O)CC(=O)OO + ClCl: 125.6 | 121.3
- CC(Cl)OC(=O)CC(F)(F)F + Cl ⇌ CCOC(=O)CC(F)(F)F + ClCl: 124.9 | 121.2
- NC(=O)CC(=O)OCCCl + Cl ⇌ CCOC(=O)CC(N)=O + ClCl: 109.8 | 107.0
- CC(Cl)OC(=O)CC1CC1 + Cl ⇌ CCOC(=O)CC1CC1 + ClCl: 129.7 | 125.7
- CCOC(=O)CC(C)CC ⇌ CCOC(=O)CC1CCC1 + [H][H]: 146.7 | 115.7
- CC=O + CCOC(C)=O ⇌ CCOC(=O)CC=O + C: 1.3 | 10.9